Relaxed molecules: calculated positions (Å); atoms in the order of the SMILES, hydrogens last

atom x y z
N1 1.437 1.252 -0.188
C2 0.185 1.148 -0.015
C3 -0.595 1.880 1.038
F4 0.213 2.753 1.734
C5 -0.631 0.230 -0.894
C6 0.076 -1.093 -1.118
C7 0.185 -1.866 0.166
O8 -0.291 -1.532 1.222
O9 0.881 -3.006 0.012
H10 1.824 1.916 0.482
H11 -1.012 1.155 1.738
H12 -1.407 2.452 0.584
H13 -1.609 0.062 -0.444
H14 -0.791 0.727 -1.851
H15 1.083 -0.929 -1.499
H16 -0.450 -1.716 -1.843
H17 0.904 -3.431 0.879

Bonds of each atom but hydrogen, with their lengths:
N1: C2 1.268, H10 1.020
C2: N1 1.268, C3 1.501, C5 1.510
C3: C2 1.501, F4 1.378, H11 1.091, H12 1.092
F4: C3 1.378
C5: C2 1.510, C6 1.517, H13 1.090, H14 1.090
C6: C5 1.517, C7 1.503, H15 1.089, H16 1.091
C7: C6 1.503, O8 1.206, O9 1.345
O8: C7 1.206
O9: C7 1.345, H17 0.966

Double bonds: N1=C2, C7=O8

SMILES: N=C(CF)CCC(=O)O

---

atom x y z
C1 -1.940 1.490 0.990
C2 -0.990 0.722 0.192
C3 -0.220 0.092 -0.490
C4 0.748 -0.686 -1.253
C5 1.818 -1.326 -0.394
N6 1.939 -1.253 0.865
H7 -1.685 1.438 2.046
H8 -1.937 2.536 0.691
H9 -2.950 1.101 0.866
H10 1.239 -0.054 -1.998
H11 0.242 -1.474 -1.815
H12 2.553 -1.912 -0.944
H13 1.185 -0.676 1.248

Bonds of each atom but hydrogen, with their lengths:
C1: C2 1.459, H7 1.088, H8 1.088, H9 1.089
C2: C1 1.459, C3 1.206
C3: C2 1.206, C4 1.458
C4: C3 1.458, C5 1.514, H10 1.093, H11 1.092
C5: C4 1.514, N6 1.267, H12 1.089
N6: C5 1.267, H13 1.024

Double bond: C5=N6
Triple bond: C2#C3

SMILES: CC#CCC=N